**Geometry (calculated, gas phase, Å, at the energy minimum)**

**C#CC1=C[C@@H](c2ccncc2)C1, C11H9N**

Rotational constants (GHz): 2.992, 0.470, 0.432

21
C11H9N
H 1.7692 0.8201 -2.3682
H 1.5851 -3.3205 0.1852
C -1.5627 0.7796 -0.2760
C -0.0116 1.0375 -0.2848
C 2.4521 -1.1977 -2.1005
C 1.6031 -2.3865 -0.3616
H 0.1770 -1.4247 0.9200
H 3.1198 -1.1701 -2.9522
C 0.8462 -0.1303 -0.6704
C -3.3909 1.1960 3.0172
C -2.5051 1.1661 2.1962
H -1.8389 -0.2477 -0.5087
C 0.8102 -1.3245 0.0483
N 2.4209 -2.3435 -1.4187
H 0.5434 1.5924 1.9616
H 0.2648 1.9114 -0.8759
H -2.1473 1.4673 -0.8850
H -4.1625 1.2224 3.7458
C 1.6941 -0.0790 -1.7712
C -0.1691 1.3220 1.1958
C -1.4978 1.1099 1.2030

**C#CC1=CCC1, C6H6**

Rotational constants (GHz): 12.649, 2.333, 2.019

12
C6H6
H 0.6053 1.6372 -0.8484
C 0.3358 -1.4616 -1.0130
C 0.6696 -2.3673 -1.7402
C 0.6181 0.9892 0.0262
H -1.8380 -0.7504 1.0480
H 1.6202 0.9708 0.4512
C -1.0070 -0.1497 0.7085
C -0.0180 -0.3744 -0.1774
H -0.1992 1.3830 2.0811
C -0.5307 1.2427 1.0532
H -1.2106 2.0503 0.7850
H 0.9544 -3.1697 -2.3742

**C#C[C@@H]1C=C(C(F)(F)F)C1, C7H5F3**

Rotational constants (GHz): 3.238, 0.688, 0.679

15
C7H5F3
C 0.6264 0.0743 -0.7070
C 0.7707 -0.1957 0.7706
H -3.4976 -1.0261 2.3589
H -0.3312 1.6288 1.4288
H 1.6582 0.2159 1.2466
F 0.9717 0.1679 -3.0112
C 1.4500 -0.3337 -1.8708
C -0.4873 0.8027 -0.5988
C -0.5245 0.6858 0.9179
F 2.7166 0.0842 -1.7430
F 1.4925 -1.6657 -2.0003
H 0.6276 -1.2308 1.0703
C -2.6500 -0.5332 1.9521
C -1.6878 0.0281 1.4912
H -1.1354 1.2975 -1.3053